## Enthalpies of homolysis, calculated (isolated molecules, 298.15 K, ±1.9 kJ/mol)

### N#CC1CCC1CCO

| bond | radicals formed | enthalpy of homolysis (kJ/mol) |
| --- | --- | --- |
| C-C | [C]#N + OCCC1[CH]CC1 | 521 |
| C-C | N#CC1[CH]CC1 + [CH2]CO | 391 |
| C-C | [CH2]C1CCC1C#N + [CH2]O | 364 |
| C-O | [CH2]CC1CCC1C#N + [OH] | 398 |
| C-H | N#C[C]1CCC1CCO + [H] | 389 |
| C-H | N#CC1[CH]CC1CCO + [H] | 426 |
| C-H | N#CC1C[CH]C1CCO + [H] | 422 |
| C-H | N#CC1CC[C]1CCO + [H] | 415 |
| C-H | N#CC1CCC1[CH]CO + [H] | 416 |
| C-H | N#CC1CCC1C[CH]O + [H] | 399 |
| O-H | N#CC1CCC1CC[O] + [H] | 443 |

### BrCSCC1CC1

| bond | radicals formed | enthalpy of homolysis (kJ/mol) |
| --- | --- | --- |
| C-Br | [Br] + [CH2]SCC1CC1 | 267 |
| C-S | [CH2]Br + [S]CC1CC1 | 310 |
| C-S | [S]CBr + [CH2]C1CC1 | 310 |
| C-C | [CH2]SCBr + [CH]1CC1 | 392 |
| C-H | Br[CH]SCC1CC1 + [H] | 392 |
| C-H | BrCS[CH]C1CC1 + [H] | 393 |
| C-H | BrCSC[C]1CC1 + [H] | 449 |
| C-H | BrCSCC1[CH]C1 + [H] | 455 |